Computed conformers (isolated molecules, atoms numbered as in the SMILES, hydrogens last, ±0.1 kcal/mol):

CP(C)[C@@]12CCCSCC[C@@H]1[C@@H](CO)[C@@H]2/N=C(/S)[C@H]1CCNCN1:

conformer	shape	energy above the lowest (kcal/mol)
1	C1-P2-C4-C5 61°; C11-C12-C13-O14 55°; C12-C13-O14-H45 -169°; C12-C15-N16-C17 118°; N16-C17-S18-H47 -176°; C17 on C19 equatorial	0.00
2	C1-P2-C4-C5 177°; C11-C12-C13-O14 168°; C12-C13-O14-H45 -63°; C12-C15-N16-C17 126°; N16-C17-S18-H47 -1°; C17 on C19 axial; hydrogen bond O14-H···N24 1.94 Å	1.88
3	C1-P2-C4-C5 80°; C11-C12-C13-O14 57°; C12-C13-O14-H45 -67°; C12-C15-N16-C17 87°; N16-C17-S18-H47 -173°; C17 on C19 equatorial	2.65
4	C1-P2-C4-C5 -173°; C11-C12-C13-O14 164°; C12-C13-O14-H45 173°; C12-C15-N16-C17 116°; N16-C17-S18-H47 -10°; C17 on C19 equatorial	6.33
5	C1-P2-C4-C5 73°; C11-C12-C13-O14 -65°; C12-C13-O14-H45 -176°; C12-C15-N16-C17 120°; N16-C17-S18-H47 -1°; C17 on C19 axial	6.83

CP(C)[C@@]12CCCSCC[C@@H]1[C@@H](CO)[C@@H]2/N=C(\S)[C@H]1CCNCN1:

conformer	shape	energy above the lowest (kcal/mol)
1	C1-P2-C4-C5 176°; C11-C12-C13-O14 64°; C12-C13-O14-H45 -172°; C12-C15-N16-C17 98°; N16-C17-S18-H47 -13°	0.00
2	C1-P2-C4-C5 167°; C11-C12-C13-O14 -76°; C12-C13-O14-H45 67°; C12-C15-N16-C17 112°; N16-C17-S18-H47 -175°	0.24
3	C1-P2-C4-C5 -66°; C11-C12-C13-O14 171°; C12-C13-O14-H45 54°; C12-C15-N16-C17 145°; N16-C17-S18-H47 -168°; C17 on C19 equatorial	1.20
4	C1-P2-C4-C5 -93°; C11-C12-C13-O14 -68°; C12-C13-O14-H45 -67°; C12-C15-N16-C17 147°; N16-C17-S18-H47 -169°	2.22
5	C1-P2-C4-C5 165°; C11-C12-C13-O14 169°; C12-C13-O14-H45 169°; C12-C15-N16-C17 108°; N16-C17-S18-H47 -47°	3.14

CP(C)[C@@]12CCCSCC[C@@H]1[C@@H](CO)[C@H]2/N=C(\S)[C@@H]1CCNCN1:

conformer	shape	energy above the lowest (kcal/mol)
1	C1-P2-C4-C5 175°; C11-C12-C13-O14 170°; C12-C13-O14-H45 62°; C12-C15-N16-C17 -135°; N16-C17-S18-H47 174°; C17 on C19 equatorial	0.00
2	C1-P2-C4-C5 12°; C11-C12-C13-O14 39°; C12-C13-O14-H45 55°; C12-C15-N16-C17 -172°; N16-C17-S18-H47 -7°; C17 on C19 equatorial; hydrogen bond O14-H···N16 2.02 Å	0.89
3	C1-P2-C4-C5 -156°; C11-C12-C13-O14 43°; C12-C13-O14-H45 50°; C12-C15-N16-C17 -117°; N16-C17-S18-H47 -173°; C17 on C19 equatorial; hydrogen bond O14-H···N16 1.99 Å	1.19
4	C1-P2-C4-C5 65°; C11-C12-C13-O14 45°; C12-C13-O14-H45 56°; C12-C15-N16-C17 -146°; N16-C17-S18-H47 -15°; C17 on C19 equatorial; hydrogen bond O14-H···N16 2.02 Å	1.38
5	C1-P2-C4-C5 -70°; C11-C12-C13-O14 166°; C12-C13-O14-H45 -74°; C12-C15-N16-C17 -165°; N16-C17-S18-H47 -15°; C17 on C19 equatorial; hydrogen bond O14-H···N16 2.15 Å	2.21

CP(C)[C@@]12CCCSCC[C@@H]1[C@H](CO)[C@H]2/N=C(/S)[C@@H]1CCNCN1:

conformer	shape	energy above the lowest (kcal/mol)
1	C1-P2-C4-C5 -76°; C11-C12-C13-O14 -174°; C12-C13-O14-H45 -178°; C12-C15-N16-C17 -134°; N16-C17-S18-H47 -4°; C17 on C19 equatorial	0.00
2	C1-P2-C4-C5 43°; C11-C12-C13-O14 -67°; C12-C13-O14-H45 170°; C12-C15-N16-C17 -129°; N16-C17-S18-H47 -5°	0.33
3	C1-P2-C4-C5 171°; C11-C12-C13-O14 -68°; C12-C13-O14-H45 -171°; C12-C15-N16-C17 -140°; N16-C17-S18-H47 -2°; C17 on C19 axial	1.10
4	C1-P2-C4-C5 -169°; C11-C12-C13-O14 -171°; C12-C13-O14-H45 -43°; C12-C15-N16-C17 -178°; N16-C17-S18-H47 2°; C17 on C19 axial	1.55
5	C1-P2-C4-C5 -166°; C11-C12-C13-O14 63°; C12-C13-O14-H45 170°; C12-C15-N16-C17 -123°; N16-C17-S18-H47 4°; C17 on C19 axial	2.37

CSCC(=O)Br:

conformer	shape	energy above the lowest (kcal/mol)
1	C1-S2-C3-C4 -68°; S2-C3-C4-O5 96°	0.00
2	C1-S2-C3-C4 69°; S2-C3-C4-O5 -5°	0.34
3	C1-S2-C3-C4 -176°; S2-C3-C4-O5 111°	3.17

c1ccc(Sc2ccn[nH]2)cc1:

conformer	shape	energy above the lowest (kcal/mol)
1	C3-C4-S5-C6 12°; C4-S5-C6-C7 -102°	0.00
2	C3-C4-S5-C6 91°; C4-S5-C6-C7 0°	2.55